# Calculated isomers (gas phase, 298.15 K)

## C13H16N8O3 (±1.4 kJ/mol)

isomer: relative enthalpy (kJ/mol)
COC(=O)[C@H]1C[C@H](NC(=O)n2cncn2)C[C@@H]1/C=N/c1nc[nH]n1: 0
COC(=O)[C@H]1C[C@@H](NC(=O)n2cncn2)C[C@H]1/C=N/c1nc[nH]n1: 2
COC(=O)[C@H]1C[C@H](NC(=O)n2cncn2)C[C@H]1/C=N/c1nc[nH]n1: 12
COC(=O)[C@H]1C[C@H](NC(=O)n2cncn2)C[C@H]1/C=N\c1nc[nH]n1: 21

## C11H18 (±0.9 kJ/mol)

C=C[C@H]1CC[C@@H]2CCC[C@H]2C1: 0
C=C[C@H]1CC[C@H]2CCC[C@H]2C1: 3
C=C[C@H]1CC[C@@H]2CCC[C@@H]2C1: 3
C=C[C@H]1CC[C@H]2CCC[C@@H]2C1: 7

## C7H10N4O (±2 kJ/mol)

CCc1nc(C=O)nc(NC)n1: 0
CC(=O)Nc1cnnc(CN)c1: 78
C=Cc1nnc(N)c(N)c1OC: 168
NC/C=C/N(O)c1cccnn1: 342
CC(C)c1nnncc1/C=N/O: 345

## C9H9Cl (±0.8 kJ/mol)

C#CC/C=C/C=C/C=C\Cl: 0
C#CC/C=C/C=C/C=C/Cl: 2
C#CC/C=C/C=C\C=C/Cl: 6
C#CC/C=C/C=C\C=C\Cl: 7

## C9H18O2S2 (±2 kJ/mol)

CS[C@H]1C[C@@H](CCO)C[C@H](S)[C@@H]1O: 0
CC(C)[C@]1(S)CCC[C@H]1S(C)(=O)=O: 16

## C15H25BrN2O4 (±1.3 kJ/mol)

CN[C@H]1[C@H]2[C@H](CCCC[C@@]2(C=O)[C@@H](O)[N+](=O)[O-])CCC[C@@H]1Br: 0
CN[C@H]1[C@@H]2[C@H](CCCC[C@]2(C=O)[C@@H](O)[N+](=O)[O-])CCC[C@H]1Br: 1
CN[C@H]1[C@H]2[C@H](CCCC[C@]2(C=O)[C@H](O)[N+](=O)[O-])CCC[C@@H]1Br: 11
CN[C@H]1[C@@H]2[C@H](CCCC[C@]2(C=O)[C@H](O)[N+](=O)[O-])CCC[C@@H]1Br: 15

## C7H10O3 (±0.8 kJ/mol)

O=C[C@H]1CC[C@H](C(=O)O)C1: 0
O=C[C@H]1CC[C@@H](C(=O)O)C1: 1

## C15H25F3N2OS (±1.3 kJ/mol)

COCN([C@H]1CCCCCS1)[C@@H]1C[C@H]2C[C@H](C(F)(F)F)[C@H]2N1: 0
COCN([C@H]1C[C@H]2C[C@H](C(F)(F)F)[C@H]2N1)[C@H]1CCCCCS1: 9
COCN([C@H]1C[C@H]2C[C@@H](C(F)(F)F)[C@H]2N1)[C@H]1CCCCCS1: 11
COCN([C@H]1C[C@H]2C[C@H](C(F)(F)F)[C@@H]2N1)[C@H]1CCCCCS1: 115